Conformers, computed (isolated molecules, atoms numbered as in the SMILES, hydrogens last, ±0.1 kcal/mol)

c1cc(/N=N/C2CCCCCC2)c2c3c(ncc2c1)CCOC3:

conformer: shape, ΔE (kcal/mol)
1: C2-C3-N4-N5 36°; N4-N5-C6-C7 134°, 0.00
2: C2-C3-N4-N5 -36°; N4-N5-C6-C7 -134°, 0.35
3: C2-C3-N4-N5 -31°; N4-N5-C6-C7 131°, 0.38
4: C2-C3-N4-N5 34°; N4-N5-C6-C7 110°, 0.61
5: C2-C3-N4-N5 -24°; N4-N5-C6-C7 134°, 1.16

C=Cc1cc(C(=O)OC)c(C(N)=O)o1:

1: C1-C2-C3-C4 -180°; C4-C5-C6-O7 180°; C5-C6-O8-C9 -180°; C5-C10-C11-N12 -1°; C10-C11-N12-H22 1°; hydrogen bond N12-H···O7 1.82 Å, 0.00
2: C1-C2-C3-C4 0°; C4-C5-C6-O7 -180°; C5-C6-O8-C9 180°; C5-C10-C11-N12 0°; C10-C11-N12-H22 0°; hydrogen bond N12-H···O7 1.82 Å, 1.37
3: C1-C2-C3-C4 179°; C4-C5-C6-O7 -3°; C5-C6-O8-C9 180°; C5-C10-C11-N12 1°; C10-C11-N12-H22 180°, 3.93
4: C1-C2-C3-C4 -179°; C4-C5-C6-O7 33°; C5-C6-O8-C9 -177°; C5-C10-C11-N12 -164°; C10-C11-N12-H22 -9°, 5.01
5: C1-C2-C3-C4 1°; C4-C5-C6-O7 3°; C5-C6-O8-C9 -180°; C5-C10-C11-N12 0°; C10-C11-N12-H22 -3°, 5.25

NS(=O)(=O)[C@@H]1CCOC1:

1: H10-N1-S2-O3 -6°; N1-S2-C5-C6 172°, 0.00
2: H10-N1-S2-O3 5°; N1-S2-C5-C6 -68°, 0.17
3: H10-N1-S2-O3 1°; N1-S2-C5-C6 54°, 0.32
4: H10-N1-S2-O3 1°; N1-S2-C5-C6 179°, 0.88
5: H10-N1-S2-O3 -128°; N1-S2-C5-C6 -63°, 0.97

CCOc1c(CCO)n[nH]c1Sc1[nH]ccc1P(C)C:

1: C1-C2-O3-C4 71°; C2-O3-C4-C5 76°; C4-C5-C6-C7 148°; C5-C6-C7-O8 67°; C6-C7-O8-H30 -58°; hydrogen bond O8-H···N9 2.06 Å, 0.00
2: C1-C2-O3-C4 177°; C2-O3-C4-C5 87°; C4-C5-C6-C7 -104°; C5-C6-C7-O8 177°; C6-C7-O8-H30 67°, 3.04
3: C1-C2-O3-C4 180°; C2-O3-C4-C5 98°; C4-C5-C6-C7 100°; C5-C6-C7-O8 -65°; C6-C7-O8-H30 167°, 3.43
4: C1-C2-O3-C4 -67°; C2-O3-C4-C5 126°; C4-C5-C6-C7 158°; C5-C6-C7-O8 66°; C6-C7-O8-H30 -60°; hydrogen bond O8-H···N9 2.08 Å, 3.45
5: C1-C2-O3-C4 -179°; C2-O3-C4-C5 92°; C4-C5-C6-C7 125°; C5-C6-C7-O8 -67°; C6-C7-O8-H30 163°, 3.78

CC(C)(C)c1ccc(Cl)c(C(C)(C)CN)c1:

1: C1-C2-C5-C6 0°; C8-C10-C11-C12 -180°; C10-C11-C14-N15 53°; C11-C14-N15-H36 -61°, 0.00
2: C1-C2-C5-C6 1°; C8-C10-C11-C12 -60°; C10-C11-C14-N15 -173°; C11-C14-N15-H36 -164°, 1.07
3: C1-C2-C5-C6 120°; C8-C10-C11-C12 63°; C10-C11-C14-N15 67°; C11-C14-N15-H36 179°, 1.32
4: C1-C2-C5-C6 60°; C8-C10-C11-C12 177°; C10-C11-C14-N15 176°; C11-C14-N15-H36 58°, 1.44

CC(=O)N[C@@H]1CNC[C@@H]2OCCC[C@@H]21:

1: C1-C2-N4-C5 173°; C2-N4-C5-C6 -81°; N4 on C5 axial; O10 on C9 axial; C13 on C14 equatorial; C8 on C9 equatorial; C5 on C14 axial; hydrogen bond N4-H···O10 2.16 Å, 0.00
2: C1-C2-N4-C5 -5°; C2-N4-C5-C6 -93°; N4 on C5 axial; O10 on C9 axial; C13 on C14 equatorial; C8 on C9 equatorial; C5 on C14 axial; hydrogen bond N4-H···O10 2.21 Å, 2.96
3: C1-C2-N4-C5 174°; C2-N4-C5-C6 -80°; N4 on C5 equatorial; O10 on C9 equatorial; C13 on C14 axial; C8 on C9 axial; C5 on C14 equatorial, 3.90
4: C1-C2-N4-C5 -175°; C2-N4-C5-C6 -154°; N4 on C5 equatorial; O10 on C9 equatorial; C13 on C14 axial; C8 on C9 axial; C5 on C14 equatorial, 3.99
5: C1-C2-N4-C5 176°; C2-N4-C5-C6 -127°, 4.22